Proton affinities (computed, isolated molecules, 298.15 K, machine-learned potential, ±0.5 kcal/mol):

CCOC(=O)O

ion formed: atom, proton affinity (kcal/mol)
CCOC(O)=[OH+]: O, 194.3
CC[OH+]C(=O)O: O, 173.1
CCOC(=O)[OH2+]: O, 168.9

CS(=O)(=O)COC(=O)O

CS(=O)(=[OH+])COC(=O)O: O, 193.7
CS(=O)(=O)COC(O)=[OH+]: O, 193.1

CS(=O)COC(=O)O

CS(=[OH+])COC(=O)O: O, 213.2

C[Si](C)(C)COC(=O)O

C[Si](C)(C)COC(O)=[OH+]: O, 198.3
C[Si](C)(C)C[OH+]C(=O)O: O, 179.4
C[Si](C)(C)COC(=O)[OH2+]: O, 172.9